Geometry and vibrations of NC(=O)c1nncc(Sc2csnn2)n1, C6H4N6OS2 (computed, gas phase, Å, at the energy minimum):

Vibrational wavenumbers, cm⁻¹: 29, 47, 65, 68, 137, 157, 182, 220, 249, 295, 328, 375, 409, 458, 473, 509, 519, 545, 611, 640, 641, 669, 696, 752, 793, 830, 853, 892, 905, 926, 950, 1003, 1072, 1088, 1105, 1191, 1247, 1251, 1292, 1298, 1408, 1453, 1458, 1548, 1574, 1609, 1781, 3194, 3255, 3594, 3740
Zero-point energy: 3.124 eV
Entropy at 298.15 K (vibrations below 60 cm^-1 counted as 60): 484.6 J/(mol K)
Rotational constants (GHz): 0.862, 0.315, 0.231

19
NC(=O)c1nncc(Sc2csnn2)n1 C6H4N6OS2
N 2.7530 2.1714 3.3422
N -1.8323 -3.0071 -1.0634
C 1.5612 1.7521 1.5137
C 1.3631 0.5437 2.1363
C -1.1009 -2.1703 -0.3052
H -2.1696 -2.6995 -1.9577
C -0.4646 1.4917 -2.0459
C -0.8615 -0.8168 -0.9444
H -2.0422 -3.9216 -0.7101
H -0.3164 2.4475 -2.5301
N -1.3939 -0.5939 -2.1310
N -1.1859 0.6085 -2.6989
C 0.0899 1.2036 -0.7753
N -0.1180 0.0307 -0.2215
S 2.1973 0.6109 3.5990
H 0.7969 -0.3067 1.7962
S 1.0323 2.4479 -0.0122
O -0.6497 -2.4256 0.7927
N 2.3410 2.6335 2.2156